# Conformers of O=C1N[C@@H](c2ccc(C(F)(F)F)cc2)[C@H]1[C@@H]1CO1 (calculated, gas phase, atoms numbered as in the SMILES, hydrogens last, ±0.1 kcal/mol)

{"conformer": "1", "shape": "N3-C4-C5-C6 -155°; C7-C8-C9-F10 133°; C4-C15-C16-C17 138°", "energy_above_the_lowest_kcal_per_mol": 0.00}
{"conformer": "2", "shape": "N3-C4-C5-C6 18°; C7-C8-C9-F10 -149°; C4-C15-C16-C17 -90°", "energy_above_the_lowest_kcal_per_mol": 2.57}
{"conformer": "3", "shape": "N3-C4-C5-C6 -177°; C7-C8-C9-F10 88°; C4-C15-C16-C17 15°", "energy_above_the_lowest_kcal_per_mol": 3.78}